# Conformers of COc1ccc([C@H](N)C(=O)NCOC(C)=O)cc1 (calculated, gas phase, atoms numbered as in the SMILES, hydrogens last, machine-learned potential, ±0.1 kcal/mol)

conformer: shape, relative energy (kcal/mol)
1: C1-O2-C3-C4 -180°; C5-C6-C7-N8 -155°; C6-C7-N8-H25 167°; C6-C7-C9-O10 -82°; C7-C9-N11-C12 -178°, 0.00
2: C1-O2-C3-C4 -1°; C5-C6-C7-N8 -120°; C6-C7-N8-H25 -87°; C6-C7-C9-O10 94°; C7-C9-N11-C12 178°, 1.29
3: C1-O2-C3-C4 0°; C5-C6-C7-N8 -141°; C6-C7-N8-H25 165°; C6-C7-C9-O10 -79°; C7-C9-N11-C12 -169°, 2.21
4: C1-O2-C3-C4 179°; C5-C6-C7-N8 77°; C6-C7-N8-H25 -38°; C6-C7-C9-O10 -44°; C7-C9-N11-C12 173°, 3.57
5: C1-O2-C3-C4 -180°; C5-C6-C7-N8 -94°; C6-C7-N8-H25 -37°; C6-C7-C9-O10 -46°; C7-C9-N11-C12 171°; hydrogen bond N11-H···N8 2.12 Å, 3.62